# Calculated bonds broken and formed (gas phase, 298.15 K, bond dissociation enthalpies in kJ/mol, ±2 kJ/mol)

FC(F)(F)c1nnns1 + Br -> Brc1nnns1 + FC(F)F: ΔH 25.0 kJ/mol
  broken: C-C in FC(F)(F)c1nnns1 440.6, Br-H in Br 364.7
  formed: C-Br in Brc1nnns1 334.2, C-H in FC(F)F 446.1

CSN1CCC(C#N)C1 + [H][H] -> CS + N#CC1CCNC1: ΔH -65.0 kJ/mol
  broken: S-N in CSN1CCC(C#N)C1 246.2, H-H in [H][H] 435.4
  formed: S-H in CS 360.3, N-H in N#CC1CCNC1 386.3

COC=CCO + Cl -> OCC=COCCl + [H][H]: ΔH 61.8 kJ/mol
  broken: C-H in COC=CCO 412.5, Cl-H in Cl 431.1
  formed: C-Cl in OCC=COCCl 346.4, H-H in [H][H] 435.4

C=CCSCN(C)C + CCl -> CSCN(C)C + C=CCCl: ΔH 6.1 kJ/mol
  broken: S-C in C=CCSCN(C)C 249.6, C-Cl in CCl 349.7
  formed: S-C in CSCN(C)C 302.8, C-Cl in C=CCCl 290.4

Nc1noc(F)c1N + Cl -> Nc1noc(F)c1Cl + N: ΔH 15.8 kJ/mol
  broken: C-N in Nc1noc(F)c1N 456.6, Cl-H in Cl 431.1
  formed: C-Cl in Nc1noc(F)c1Cl 423.3, N-H in N 448.6